Calculated positions (Å) and forces (eV/Å, ±0.009), a distorted molecule. Atoms in the order of the SMILES, hydrogens last

## CC[C@H]1CC[C@H](CC(C)=O)C1

Energy above the relaxed shape: 2.04 eV

C1: at (2.59, -1.45, -2.00); force (-1.30, 3.13, -3.54)
C2: at (2.08, -1.93, -0.74); force (-0.93, -3.00, 1.51)
C3: at (0.72, -1.45, -0.39); force (-4.75, -2.95, -1.62)
C4: at (0.06, -2.13, 0.82); force (1.04, 2.74, 2.72)
C5: at (-1.08, -1.09, 1.22); force (-0.85, -3.95, -0.59)
C6: at (-0.47, 0.26, 0.95); force (-2.59, -0.34, 0.18)
C7: at (-1.61, 1.25, 0.64); force (3.41, 1.48, 1.62)
C8: at (-1.03, 2.71, 0.57); force (-2.63, -3.45, -1.18)
C9: at (-2.07, 3.63, 0.07); force (1.13, 4.39, 2.99)
O10: at (0.11, 2.89, 0.82); force (1.51, 1.32, 0.42)
C11: at (0.44, 0.04, -0.21); force (3.99, -0.23, 0.37)
H12: at (3.58, -1.75, -2.25); force (0.71, -0.54, -0.22)
H13: at (1.84, -1.72, -2.87); force (1.58, 0.42, 1.50)
H14: at (2.63, -0.29, -1.98); force (-0.12, -1.85, -0.13)
H15: at (2.10, -3.08, -0.69); force (-0.28, 1.42, -0.25)
H16: at (2.68, -1.68, 0.08); force (1.48, 0.69, 1.30)
H17: at (-0.04, -1.89, -1.20); force (1.59, 1.20, 0.71)
H18: at (0.77, -2.06, 1.66); force (0.21, -0.08, 0.00)
H19: at (-0.26, -3.15, 0.88); force (-0.29, -0.65, -0.97)
H20: at (-1.50, -1.34, 2.25); force (0.58, 0.78, -1.38)
H21: at (-1.86, -1.44, 0.45); force (0.41, 1.27, 1.01)
H22: at (0.06, 0.52, 1.83); force (0.44, 0.57, 0.43)
H23: at (-2.36, 1.28, 1.39); force (-0.89, -0.18, 1.18)
H24: at (-2.09, 0.96, -0.22); force (-1.01, -0.39, -2.20)
H25: at (-2.48, 3.44, -0.85); force (-0.61, -0.95, -2.48)
H26: at (-2.94, 3.69, 0.76); force (0.54, -0.34, -0.11)
H27: at (-1.64, 4.69, 0.07); force (-0.66, -1.38, -0.20)
H28: at (0.22, 0.49, -1.13); force (-0.87, 0.73, -1.05)
H29: at (1.46, 0.44, 0.03); force (-0.83, 0.17, -0.02)